## Computed geometry (isolated molecules, Å, at the energy minimum)

44
C15H24FNO2S
O -3.2039 -1.6844 1.7775
C 0.7788 -1.5793 -2.5683
C -0.6287 0.1676 0.0507
N -1.8513 3.0652 0.5079
H 2.3248 -3.8413 -0.4633
C 1.7780 -1.9961 -1.4900
C 1.5965 -3.4836 -1.1909
H -0.2724 1.0773 -0.4078
H -2.2020 2.4101 2.4698
H -2.9077 3.9958 2.1064
C -2.0504 3.3404 1.9257
C 1.5824 -1.1041 -0.2285
H -2.3624 5.0160 -0.1771
H 3.4698 -1.6925 0.6362
C -1.5559 4.2787 -0.2403
H -1.1540 3.8192 2.3142
H 3.3188 -2.3346 -2.9656
H 0.9754 -2.1272 -3.4906
H 3.3574 -0.7171 -2.2628
C -1.9456 0.0266 0.6085
C 2.4471 -1.5179 0.9696
S -0.7121 -2.2009 1.0415
O -4.1256 0.6694 1.1576
H -2.6337 2.1204 -1.1299
H -1.3936 4.0292 -1.2878
C 3.1884 -1.7722 -2.0405
H -0.2476 -1.7809 -2.2633
H 1.8996 -0.0977 -0.5283
H -0.6446 4.7242 0.1544
H 0.8613 -0.5121 -2.7847
H 3.9591 -2.1023 -1.3455
F -4.1118 2.9506 -0.0788
H 1.4443 -0.3041 2.4623
H 1.7352 -4.0586 -2.1076
C -2.8802 2.2991 -0.0805
C 0.1493 -0.9347 0.1918
H 2.8237 0.4831 1.7020
H 0.5971 -3.7030 -0.8159
H -3.8507 -0.9400 1.7185
C -3.0544 0.9525 0.6227
H 2.0846 -2.4681 1.3691
H 3.0831 -0.7805 2.9041
C 2.4489 -0.4708 2.0750
C -2.1152 -1.2213 1.1826

Structure: CC[C@H](c1cc(C(=O)[C@@H](F)N(C)C)c(O)s1)C(C)(C)C

28
C10H13ClN4
H -1.6273 1.6140 0.3389
C 0.8381 1.5634 -0.9068
H 0.4601 3.0056 2.0855
C -0.3969 -4.1360 -1.6320
C 0.3656 0.8416 0.3509
H 1.6592 1.0063 -1.3600
N 0.4933 -1.4065 0.4791
H 1.5761 3.4993 -1.4926
H -1.1788 3.5654 1.8063
C 0.1345 3.7593 0.0989
C 1.2633 2.9910 -0.5799
C -0.7730 1.6015 1.0207
H 0.4629 4.7677 0.3536
N -0.0041 -2.9173 -1.2676
Cl -1.2834 -6.6567 -1.1720
N -0.2703 -3.5307 1.0239
H -0.7002 3.8625 -0.6005
H -0.9540 -5.4409 1.4239
C -0.3473 3.0291 1.3480
C -0.7662 -5.0877 -0.6931
C -0.6874 -4.7366 0.6472
H 0.0162 1.5737 -1.6272
C 0.0241 -2.6871 0.0408
H -0.4204 -4.3591 -2.6904
H 1.1982 0.7129 1.0495
N -0.1311 -0.4740 -0.0511
H 2.1329 2.9669 0.0833
H -1.0841 1.0724 1.9226

Structure: Clc1cnc(/N=N/C2CCCCC2)nc1

9
C4H2F2S
C -0.9323 0.3606 -0.1884
H -1.8492 0.7966 -0.5480
H 0.4601 0.7466 -1.8934
F 2.5368 -0.4785 -0.5665
C 0.3073 0.3343 -0.9103
S 0.7695 -0.8555 1.3526
F -1.7579 -0.3860 1.9355
C -0.8102 -0.2373 1.0163
C 1.2758 -0.2808 -0.1978

Structure: Fc1ccc(F)s1

27
C8H15N3O
H -1.1329 -1.4611 0.7691
N -1.3052 1.8590 3.5169
C -1.0557 0.8265 -1.8233
O 1.0579 2.0622 0.0101
H -0.5772 -2.5670 -1.4661
C 1.1614 1.4725 2.6911
H 1.7656 1.1515 3.5363
H -0.4629 0.9713 -2.7277
H -0.9729 1.7276 -1.2212
C -1.4789 -0.6204 0.1675
H -2.0977 0.6974 -2.1178
H -1.7282 -1.6447 -2.4108
H 1.0860 -0.4846 1.8273
H -2.5000 -0.8312 -0.1514
C 0.8997 -0.2470 -0.6587
H 1.5592 2.4088 2.3054
C -0.2168 1.7084 3.1578
H -1.5098 0.2687 0.7982
N 1.2188 0.4961 1.6362
C 1.0647 0.8904 0.3408
N 1.4312 -1.4821 -0.0773
C -0.7236 -1.6213 -1.9891
H 1.4382 0.0718 -1.5574
H 2.4372 -1.4151 0.0122
H -0.0152 -1.5623 -2.8179
C -0.5918 -0.4127 -1.0590
H 1.2488 -2.2627 -0.6911

Structure: CC(C)(C)[C@H](N)C(=O)NCC#N